# Torsional profiles (computed, gas phase, the rest relaxed at each angle, atoms numbered as in the SMILES, hydrogens last, ±0.004 eV)

## O=[N+]([O-])c1ccc(-c2ccn[nH]2)cc1

| O1-N2-C4-C5 angle (degrees) | energy (eV) |
| --- | --- |
| -120 | 0.163 |
| -60 | 0.164 |
| 0 | 0.000 |
| 60 | 0.164 |
| 120 | 0.163 |
| 180 | 0.000 |

## C[C@@](O)(C#N)C1CC1

| C1-C2-C6-C7 angle (degrees) | energy (eV) |
| --- | --- |
| -120 | 0.154 |
| -60 | 0.139 |
| 0 | 0.160 |
| 60 | 0.100 |
| 120 | 0.179 |
| 180 | 0.037 |